## Bond strengths (calculated, gas phase, 298.15 K, from a machine-learned potential, ±0.5 kcal/mol)

### O=C(O)c1cc(Cc2ccccc2)ccn1

bond,radicals formed,bond dissociation enthalpy (kcal/mol)
C-H,O=C(O)c1cc([CH]c2ccccc2)ccn1 + [H],83.3
C-C,[CH2]c1ccnc(C(=O)O)c1 + [c]1ccccc1,91.8
C-C,O=C(O)c1c[c]ccn1 + [CH2]c1ccccc1,91.8
C-C,O=[C]O + [c]1cc(Cc2ccccc2)ccn1,103.1
C-H,O=C(O)c1cc(Cc2ccccc2)c[c]n1 + [H],109.3
C-H,O=C(O)c1cc(Cc2[c]cccc2)ccn1 + [H],112.7
C-H,O=C(O)c1cc(Cc2c[c]ccc2)ccn1 + [H],112.7
O-H,[O]C(=O)c1cc(Cc2ccccc2)ccn1 + [H],112.8
C-O,O=[C]c1cc(Cc2ccccc2)ccn1 + [OH],113.0
C-H,O=C(O)c1cc(Cc2cc[c]cc2)ccn1 + [H],113.1
C-H,O=C(O)c1cc(Cc2ccccc2)[c]cn1 + [H],114.4
C-H,O=C(O)c1[c]c(Cc2ccccc2)ccn1 + [H],115.7

### O=C(O)c1cc(F)ccn1

bond,radicals formed,bond dissociation enthalpy (kcal/mol)
C-C,O=[C]O + Fc1c[c]ncc1,102.3
C-H,O=C(O)c1cc(F)c[c]n1 + [H],109.7
C-O,O=[C]c1cc(F)ccn1 + [OH],113.1
O-H,[O]C(=O)c1cc(F)ccn1 + [H],113.2
C-H,O=C(O)c1cc(F)[c]cn1 + [H],116.8
C-H,O=C(O)c1[c]c(F)ccn1 + [H],118.6
C-F,O=C(O)c1c[c]ccn1 + [F],126.2

### O=C(O)c1cc(O)ccn1

bond,radicals formed,bond dissociation enthalpy (kcal/mol)
O-H,[O]c1ccnc(C(=O)O)c1 + [H],97.6
C-C,O=[C]O + Oc1c[c]ncc1,103.4
C-H,O=C(O)c1cc(O)c[c]n1 + [H],109.6
O-H,[O]C(=O)c1cc(O)ccn1 + [H],113.5
C-O,O=[C]c1cc(O)ccn1 + [OH],113.6
C-O,O=C(O)c1c[c]ccn1 + [OH],113.9
C-H,O=C(O)c1cc(O)[c]cn1 + [H],115.6
C-H,O=C(O)c1[c]c(O)ccn1 + [H],116.5

### O=C(O)c1cc([N+](=O)[O-])ccn1

bond,radicals formed,bond dissociation enthalpy (kcal/mol)
C-N,O=C(O)c1c[c]ccn1 + O=[N+][O-],68.8
C-C,O=[C]O + O=[N+]([O-])c1c[c]ncc1,101.3
C-H,O=C(O)c1cc([N+](=O)[O-])c[c]n1 + [H],110.3
C-O,O=[C]c1cc([N+](=O)[O-])ccn1 + [OH],112.5
O-H,[O]C(=O)c1cc([N+](=O)[O-])ccn1 + [H],112.8
C-H,O=C(O)c1cc([N+](=O)[O-])[c]cn1 + [H],117.3
C-H,O=C(O)c1[c]c([N+](=O)[O-])ccn1 + [H],119.0

### O=C(O)c1ccnc(C2CC2)c1

bond,radicals formed,bond dissociation enthalpy (kcal/mol)
C-H,O=C(O)c1ccnc([C]2CC2)c1 + [H],101.3
C-C,O=[C]O + [c]1ccnc(C2CC2)c1,104.7
C-H,O=C(O)c1c[c]nc(C2CC2)c1 + [H],107.6
C-H,O=C(O)c1ccnc(C2[CH]C2)c1 + [H],109.0
O-H,[O]C(=O)c1ccnc(C2CC2)c1 + [H],110.1
C-O,O=[C]c1ccnc(C2CC2)c1 + [OH],110.1
C-C,O=C(O)c1c[c]ncc1 + [CH]1CC1,111.6
C-H,O=C(O)c1[c]c(C2CC2)ncc1 + [H],114.2
C-H,O=C(O)c1[c]cnc(C2CC2)c1 + [H],116.1

### O=C(O)c1ccnc(CO)c1

bond,radicals formed,bond dissociation enthalpy (kcal/mol)
C-H,O=C(O)c1ccnc([CH]O)c1 + [H],79.0
C-O,[CH2]c1cc(C(=O)O)ccn1 + [OH],84.4
C-C,O=C(O)c1c[c]ncc1 + [CH2]O,98.0
C-C,O=[C]O + OCc1c[c]ccn1,104.6
O-H,[O]Cc1cc(C(=O)O)ccn1 + [H],106.4
C-H,O=C(O)c1c[c]nc(CO)c1 + [H],108.9
C-O,O=[C]c1ccnc(CO)c1 + [OH],110.4
O-H,[O]C(=O)c1ccnc(CO)c1 + [H],110.6
C-H,O=C(O)c1[c]c(CO)ncc1 + [H],114.5
C-H,O=C(O)c1[c]cnc(CO)c1 + [H],115.4